## Calculated conformers of CCn1nnc([C@@](C)(Cl)CF)n1 (isolated molecules, atoms numbered as in the SMILES, hydrogens last, ±0.1 kcal/mol)

conformer: shape | energy above the lowest (kcal/mol)
- 1: C1-C2-N3-N4 105°; N5-C6-C7-C8 159°; C6-C7-C10-F11 67° | 0.00
- 2: C1-C2-N3-N4 105°; N5-C6-C7-C8 144°; C6-C7-C10-F11 178° | 0.93
- 3: C1-C2-N3-N4 108°; N5-C6-C7-C8 -29°; C6-C7-C10-F11 178° | 1.15
- 4: C1-C2-N3-N4 -110°; N5-C6-C7-C8 58°; C6-C7-C10-F11 -57° | 2.04
- 5: C1-C2-N3-N4 113°; N5-C6-C7-C8 -61°; C6-C7-C10-F11 -62° | 2.96